Computed electron affinities of radicals (isolated molecules, 298.15 K, from a machine-learned potential, ±2 kJ/mol)

radical	anion	electron affinity (kJ/mol)
[CH2]S(=O)(=O)C1CC1C=COC(F)(F)F	[CH2-]S(=O)(=O)C1CC1C=COC(F)(F)F	236.2
CS(=O)(=O)[C]1CC1C=COC(F)(F)F	CS(=O)(=O)[C-]1CC1C=COC(F)(F)F	236.9